Proton affinities, calculated (gas phase, 298.15 K, ±0.02 eV):

C=Cc1cc(CC)nc(C2CC2)c1

| ion formed | atom | proton affinity (eV) |
| --- | --- | --- |
| C=Cc1cc(CC)[nH+]c(C2CC2)c1 | N | 10.155 |

NC(=O)C1CN(C=O)CCO1

| ion formed | atom | proton affinity (eV) |
| --- | --- | --- |
| NC(=[OH+])C1CN(C=O)CCO1 | O | 9.245 |
| NC(=O)C1CN(C=[OH+])CCO1 | O | 9.137 |

OC(c1cc[nH]c1)c1nnco1

| ion formed | atom | proton affinity (eV) |
| --- | --- | --- |
| OC(c1cc[nH]c1)c1[nH+]nco1 | N | 9.546 |
| OC(c1cc[nH]c1)c1n[nH+]co1 | N | 9.187 |
| [OH2+]C(c1cc[nH]c1)c1nnco1 | O | 8.640 |

CP(C)NCC1(P(C)C)CCCCC1N

| ion formed | atom | proton affinity (eV) |
| --- | --- | --- |
| CP(C)NCC1([PH+](C)C)CCCCC1N | P | 10.695 |
| CP(C)[NH2+]CC1(P(C)C)CCCCC1N | N | 10.579 |
| CP(C)C1(CN[PH+](C)C)CCCCC1N | P | 10.508 |
| CP(C)NCC1(P(C)C)CCCCC1[NH3+] | N | 10.417 |

CC(C)(C)CSCC(=O)O

| ion formed | atom | proton affinity (eV) |
| --- | --- | --- |
| CC(C)(C)C[SH+]CC(=O)O | S | 8.794 |
| CC(C)(C)CSCC(O)=[OH+] | O | 8.646 |

CC#CN1CC1

| ion formed | atom | proton affinity (eV) |
| --- | --- | --- |
| CC#C[NH+]1CC1 | N | 9.211 |

CP(C)C(Cl)CO

| ion formed | atom | proton affinity (eV) |
| --- | --- | --- |
| C[PH+](C)C(Cl)CO | P | 9.691 |

NCOC(=O)C(O)C(N)=O

| ion formed | atom | proton affinity (eV) |
| --- | --- | --- |
| NC(=O)C(O)C(=O)OC[NH3+] | N | 9.464 |
| NCOC(=O)C(O)C(N)=[OH+] | O | 9.324 |